# Reaction thermochemistry, calculated (gas phase, 298.15 K, from a machine-learned potential, ±3 kJ/mol)

reaction,type,heat of reaction (kJ/mol),ΔG (kJ/mol)
CC(C)C1OCCN(C#N)C1Cl + Cl ⇌ CC(C)C1CN(C#N)CCO1 + ClCl,reverse of the chlorination of a saturated carbon,129.1,125.0
CC(C)C1CN(C(N)=O)CCO1 ⇌ CC(C)C1CN(C#N)CCO1 + O,reverse of the addition of water to the C≡N bond,122.8,74.0
CC(C)C1(Cl)CN(C#N)CCO1 + Cl ⇌ CC(C)C1CN(C#N)CCO1 + ClCl,reverse of the chlorination of a saturated carbon,135.0,130.3
CC + CCC1CN(C#N)CCO1 ⇌ CC(C)C1CN(C#N)CCO1 + C,reverse of the exchange of groups with methane,-15.4,-10.6
CC(C)C1CN(C(=O)O)C(Cl)CO1 + Cl ⇌ CC(C)C1CN(C(=O)O)CCO1 + ClCl,reverse of the chlorination of a saturated carbon,129.3,126.5
CC + CCC1CN(C(=O)O)CCO1 ⇌ CC(C)C1CN(C(=O)O)CCO1 + C,reverse of the exchange of groups with methane,-15.4,-10.7
CC1CN(C(=O)O)CCO1 + CCC ⇌ CC(C)C1CN(C(=O)O)CCO1 + C,reverse of the exchange of groups with methane,-15.1,-7.1
CC(CCl)C1CN(C(=O)O)CCO1 + Cl ⇌ CC(C)C1CN(C(=O)O)CCO1 + ClCl,reverse of the chlorination of a saturated carbon,116.5,114.2
CC(C)C1(Cl)CN(C(F)(F)F)CCO1 + Cl ⇌ CC(C)C1CN(C(F)(F)F)CCO1 + ClCl,reverse of the chlorination of a saturated carbon,140.0,135.7
CC + CCC1CN(C(F)(F)F)CCO1 ⇌ CC(C)C1CN(C(F)(F)F)CCO1 + C,reverse of the exchange of groups with methane,-13.1,-8.2
CC1CN(C(F)(F)F)CCO1 + CCC ⇌ CC(C)C1CN(C(F)(F)F)CCO1 + C,reverse of the exchange of groups with methane,-12.9,-4.9
CC(CCl)C1CN(C(F)(F)F)CCO1 + Cl ⇌ CC(C)C1CN(C(F)(F)F)CCO1 + ClCl,reverse of the chlorination of a saturated carbon,123.6,119.8
CC(CCl)C1CN(C(N)=O)CCO1 + Cl ⇌ CC(C)C1CN(C(N)=O)CCO1 + ClCl,reverse of the chlorination of a saturated carbon,120.3,117.6
CC(C)(Cl)C1CN(C(N)=O)CCO1 + Cl ⇌ CC(C)C1CN(C(N)=O)CCO1 + ClCl,reverse of the chlorination of a saturated carbon,137.9,133.8
CC(C)C1CN(C(=O)O)CCO1 + N ⇌ CC(C)C1CN(C(N)=O)CCO1 + O,reverse of the hydrolysis of the C(=O)-N bond,8.6,8.9
CC1CN(C(N)=O)CCO1 + CCC ⇌ CC(C)C1CN(C(N)=O)CCO1 + C,reverse of the exchange of groups with methane,-15.1,-7.2
CC(C)C1CN(C(C)C)CCO1 ⇌ CC(C)C1CN(C2CC2)CCO1 + [H][H],reverse of the opening of the three-membered ring with hydrogen,149.1,116.0
CCCN1CCOC(C(C)C)C1 ⇌ CC(C)C1CN(C2CC2)CCO1 + [H][H],reverse of the opening of the three-membered ring with hydrogen,146.1,113.5
CC(C)C1CN(C2(Cl)CC2)CCO1 + Cl ⇌ CC(C)C1CN(C2CC2)CCO1 + ClCl,reverse of the chlorination of a saturated carbon,141.2,137.8
CC + CCC1CN(C2CC2)CCO1 ⇌ CC(C)C1CN(C2CC2)CCO1 + C,reverse of the exchange of groups with methane,-13.0,-8.3
CC + CCC1CN(CO)CCO1 ⇌ CC(C)C1CN(CO)CCO1 + C,reverse of the exchange of groups with methane,-14.6,-10.2
CC(C)C1OCCN(CO)C1Cl + Cl ⇌ CC(C)C1CN(CO)CCO1 + ClCl,reverse of the chlorination of a saturated carbon,150.4,145.1
CC(C)C1CN(C=O)CCO1 + [H][H] ⇌ CC(C)C1CN(CO)CCO1,reverse of the loss of hydrogen from the alcohol,-6.7,29.7
CC(C)C1(Cl)CN(CO)CCO1 + Cl ⇌ CC(C)C1CN(CO)CCO1 + ClCl,reverse of the chlorination of a saturated carbon,139.1,134.3
CC(C)C1CN(Cl)CC(Cl)O1 + Cl ⇌ CC(C)C1CN(Cl)CCO1 + ClCl,reverse of the chlorination of a saturated carbon,132.0,129.4
CC1CN(Cl)CCO1 + CCC ⇌ CC(C)C1CN(Cl)CCO1 + C,reverse of the exchange of groups with methane,-15.0,-7.4
CC(C)C1(Cl)CN(Cl)CCO1 + Cl ⇌ CC(C)C1CN(Cl)CCO1 + ClCl,reverse of the chlorination of a saturated carbon,137.0,132.4
CC1CN(F)CCO1 + CCC ⇌ CC(C)C1CN(F)CCO1 + C,reverse of the exchange of groups with methane,-15.1,-7.6
CC(C)(Cl)C1CN(F)CCO1 + Cl ⇌ CC(C)C1CN(F)CCO1 + ClCl,reverse of the chlorination of a saturated carbon,129.9,125.4
CC(CCl)C1CN(F)CCO1 + Cl ⇌ CC(C)C1CN(F)CCO1 + ClCl,reverse of the chlorination of a saturated carbon,114.5,111.6